Electron affinities of radicals, computed (isolated molecules, 298.15 K, ±2 kJ/mol):

| radical | anion | electron affinity (kJ/mol) |
| --- | --- | --- |
| CC(C)CCCCC[S] | CC(C)CCCCC[S-] | 205 |